# Computed heats of reaction (isolated molecules, 298.15 K, machine-learned potential, ±0.7 kcal/mol)

reaction	type	heat of reaction (kcal/mol)
C=Cc1cccc(C(N)=O)n1 + O -> CC(O)c1cccc(C(N)=O)n1	addition of water to the C=C bond	-10.3
C=Cc1cccc(C(N)=O)n1 + O -> NC(=O)c1cccc(CCO)n1	addition of water to the C=C bond	-8.0
C=Cc1cccc(C(N)=O)n1 + ClCl -> C=Cc1nc(C(N)=O)ccc1Cl + Cl	chlorination of the aromatic ring	-27.6
O=Cc1nc(C(=O)O)c[nH]1 + ClCl -> O=Cc1nc(C(=O)O)c(Cl)[nH]1 + Cl	chlorination of the aromatic ring	-23.7
O=Cc1nc(C(=O)O)c[nH]1 + O -> O=C(O)c1c[nH]c(C(O)O)n1	hydration of the carbonyl group	-4.2
O=Cc1nc(C(=O)O)c[nH]1 + NO -> O=C(O)c1c[nH]c(C=NO)n1 + O	oxime formation	-14.8
O=Cc1nc(C(=O)O)c[nH]1 + CO -> COC(=O)c1c[nH]c(C=O)n1 + O	esterification with methanol	-4.1